**Enthalpies of homolysis of CC(=O)NCC=CCC(=O)O (computed, gas phase, 298.15 K, ±2 kJ/mol)**

bond	radicals formed	enthalpy of homolysis (kJ/mol)
C-C	methyl radical ([CH3]) + O=[C]NCC=CCC(=O)O	375
C-N	acetyl radical (C[C]=O) + [NH]CC=CCC(=O)O	411
C-N	CC([NH])=O + [CH2]C=CCC(=O)O	346
C-C	[CH2]NC(C)=O + [CH]=CCC(=O)O	404
C-C	[CH]=CCNC(C)=O + [CH2]C(=O)O	413
C-C	[CH2]C=CCNC(C)=O + O=[C]O	334
C-O	CC(=O)NCC=CC[C]=O + hydroxyl radical ([OH])	463
C-H	[CH2]C(=O)NCC=CCC(=O)O + hydrogen atom ([H])	413
N-H	CC(=O)[N]CC=CCC(=O)O + hydrogen atom ([H])	460
C-H	CC(=O)N[CH]C=CCC(=O)O + hydrogen atom ([H])	343
C-H	CC(=O)NC[C]=CCC(=O)O + hydrogen atom ([H])	456
C-H	CC(=O)NCC=[C]CC(=O)O + hydrogen atom ([H])	455
C-H	CC(=O)NCC=C[CH]C(=O)O + hydrogen atom ([H])	348
O-H	CC(=O)NCC=CCC([O])=O + hydrogen atom ([H])	465